Conformers (calculated, isolated molecules, atoms numbered as in the SMILES, hydrogens last, machine-learned potential, ±0.004 eV)

CC[C@@H]1[C@@H]2C[C@@H](/N=N/c3nnon3)C[C@H](C)[C@]2(N)CN1C(F)(F)F

conformer,shape,relative energy (eV)
1,C1-C2-C3-C4 -64°; C5-C6-N7-N8 -120°; N7-N8-C9-N10 -2°; C15-C17-N18-H41 -168°; C19-N20-C21-F22 -176°; C3 on C4 equatorial; N7 on C6 axial; C16 on C15 equatorial; N18 on C17 equatorial; C19 on C17 axial,0.000
2,C1-C2-C3-C4 -63°; C5-C6-N7-N8 -10°; N7-N8-C9-N10 4°; C15-C17-N18-H41 -166°; C19-N20-C21-F22 -55°; C3 on C4 equatorial; N7 on C6 axial; C16 on C15 equatorial; N18 on C17 equatorial; C19 on C17 axial,0.038
3,C1-C2-C3-C4 -64°; C5-C6-N7-N8 -121°; N7-N8-C9-N10 -149°; C15-C17-N18-H41 -54°; C19-N20-C21-F22 -55°; C3 on C4 equatorial; N7 on C6 axial; C16 on C15 equatorial; N18 on C17 equatorial; C19 on C17 axial,0.093
4,C1-C2-C3-C4 -62°; C5-C6-N7-N8 -118°; N7-N8-C9-N10 1°; C15-C17-N18-H41 -64°; C19-N20-C21-F22 163°; C3 on C4 equatorial; N7 on C6 axial; C16 on C15 equatorial; N18 on C17 equatorial; C19 on C17 axial,0.137
5,C1-C2-C3-C4 85°; C5-C6-N7-N8 -117°; N7-N8-C9-N10 149°; C15-C17-N18-H41 -65°; C19-N20-C21-F22 63°; C3 on C4 equatorial; N7 on C6 axial; C16 on C15 equatorial; N18 on C17 equatorial; C19 on C17 axial,0.178

CC[C@@H]1[C@@H]2CC[C@H](S(=O)(=O)c3cccnc3)[C@@H]2[C@]1(N)[C@@H](O)C#N

conformer,shape,relative energy (eV)
1,C1-C2-C3-C4 -73°; C6-C7-S8-O9 172°; C7-S8-C11-C12 80°; C17-C18-N19-H41 160°; C17-C18-C20-O21 67°; hydrogen bond O21-H···O9 1.84 Å,0.000
2,C1-C2-C3-C4 -73°; C6-C7-S8-O9 -45°; C7-S8-C11-C12 89°; C17-C18-N19-H41 -74°; C17-C18-C20-O21 75°; hydrogen bond O21-H···O9 1.91 Å,0.019
3,C1-C2-C3-C4 -174°; C6-C7-S8-O9 56°; C7-S8-C11-C12 108°; C17-C18-N19-H41 -78°; C17-C18-C20-O21 -52°; hydrogen bond O21-H···O10 1.76 Å,0.022
4,C1-C2-C3-C4 -78°; C6-C7-S8-O9 -175°; C7-S8-C11-C12 -96°; C17-C18-N19-H41 -78°; C17-C18-C20-O21 -51°; hydrogen bond O21-H···O10 1.75 Å,0.058
5,C1-C2-C3-C4 -77°; C6-C7-S8-O9 -43°; C7-S8-C11-C12 92°; C17-C18-N19-H41 -67°; C17-C18-C20-O21 -50°; hydrogen bond O21-H···O9 1.76 Å,0.061